# Reaction thermochemistry (calculated, isolated molecules, 298.15 K, from a machine-learned potential, ±2 kJ/mol)

| reaction | type | ΔH (kJ/mol) | Gibbs energy of reaction (kJ/mol) |
| --- | --- | --- | --- |
| COCC(C)CC#N + chlorine, ClCl -> CC(CC#N)COCCl + hydrogen chloride, Cl | chlorination of a saturated carbon | -134 | -131 |
| COCC(C)CC#N + methane, C -> CC(C)CC#N + dimethyl ether, COC | exchange of groups with methane | 27 | 20 |
| O=CCNCO + chlorine, ClCl -> O=CCNC(O)Cl + hydrogen chloride, Cl | chlorination of a saturated carbon | -145 | -144 |
| O=CCNCO + hydroxylamine, NO -> OCNCC=NO + water, O | oxime formation | -44 | -40 |
| CC(=O)CC1C=CC=CC1=O + hydrogen bromide, Br -> CC(=O)CC1C(=O)C=CCC1Br | addition of hydrogen bromide to the C=C bond | -62 | -17 |
| CC(=O)CC1C=CC=CC1=O + bromine, BrBr -> CC(=O)CC1C(=O)C=CC(Br)C1Br | addition of bromine to the C=C bond | -107 | -59 |
| CN1CCC(O)CC1 -> CN1CC=CCC1 + water, O | loss of water | 47 | -1 |
| CN1CCC(O)CC1 -> CN1CCC(=O)CC1 + hydrogen, [H][H] | loss of hydrogen from the alcohol | 63 | 25 |
| CC(C)C(C)C(=O)O + methanol, CO -> COC(=O)C(C)C(C)C + water, O | esterification with methanol | -21 | -16 |
| CC(C)C(C)C(=O)O -> CCC(C)C + carbon dioxide, O=C=O | loss of carbon dioxide | -25 | -70 |
| C=CC1(C=O)SCCC1(COC(F)(F)F)C(N)=O + methanol, CO -> C=CC1(C(O)OC)SCCC1(COC(F)(F)F)C(N)=O | addition of methanol to the carbonyl group | -58 | -4 |
| C=CC1(C=O)SCCC1(COC(F)(F)F)C(N)=O + hydrogen bromide, Br -> NC(=O)C1(COC(F)(F)F)CCSC1(C=O)CCBr | addition of hydrogen bromide to the C=C bond | -73 | -21 |